Computed conformers (gas phase, atoms numbered as in the SMILES, hydrogens last, machine-learned potential, ±0.4 kJ/mol)

O/N=C\c1ccc(/C=N\O)c(S)c1

| conformer | shape | ΔE (kJ/mol) |
| --- | --- | --- |
| 1 | H14-O1-N2-C3 179°; N2-C3-C4-C5 -175°; C6-C7-C8-N9 -38°; C8-N9-O10-H19 -177°; C7-C11-S12-H20 -41° | 0.00 |
| 2 | H14-O1-N2-C3 -180°; N2-C3-C4-C5 -2°; C6-C7-C8-N9 -40°; C8-N9-O10-H19 -177°; C7-C11-S12-H20 -43° | 0.16 |
| 3 | H14-O1-N2-C3 -180°; N2-C3-C4-C5 -3°; C6-C7-C8-N9 -116°; C8-N9-O10-H19 176°; C7-C11-S12-H20 -46° | 2.80 |

O/N=C/c1ccc(CCCc2ccncc2)cn1

| conformer | shape | ΔE (kJ/mol) |
| --- | --- | --- |
| 1 | H19-O1-N2-C3 -180°; N2-C3-C4-C5 1°; C6-C7-C8-C9 -63°; C7-C8-C9-C10 -59°; C8-C9-C10-C11 -59° | 0.00 |
| 2 | H19-O1-N2-C3 179°; N2-C3-C4-C5 -1°; C6-C7-C8-C9 -116°; C7-C8-C9-C10 59°; C8-C9-C10-C11 59° | 1.10 |
| 3 | H19-O1-N2-C3 180°; N2-C3-C4-C5 0°; C6-C7-C8-C9 -85°; C7-C8-C9-C10 180°; C8-C9-C10-C11 -63° | 2.56 |
| 4 | H19-O1-N2-C3 180°; N2-C3-C4-C5 0°; C6-C7-C8-C9 86°; C7-C8-C9-C10 -178°; C8-C9-C10-C11 -62° | 3.10 |
| 5 | H19-O1-N2-C3 -180°; N2-C3-C4-C5 1°; C6-C7-C8-C9 -100°; C7-C8-C9-C10 64°; C8-C9-C10-C11 -180° | 3.41 |

O/N=C\c1ccc(CCCc2ccncc2)cn1

| conformer | shape | ΔE (kJ/mol) |
| --- | --- | --- |
| 1 | H19-O1-N2-C3 0°; N2-C3-C4-C5 179°; C6-C7-C8-C9 -60°; C7-C8-C9-C10 -56°; C8-C9-C10-C11 80°; hydrogen bond O1-H···N18 1.74 Å | 0.00 |
| 2 | H19-O1-N2-C3 0°; N2-C3-C4-C5 179°; C6-C7-C8-C9 -114°; C7-C8-C9-C10 60°; C8-C9-C10-C11 59°; hydrogen bond O1-H···N18 1.75 Å | 1.42 |
| 3 | H19-O1-N2-C3 0°; N2-C3-C4-C5 -180°; C6-C7-C8-C9 -117°; C7-C8-C9-C10 58°; C8-C9-C10-C11 57°; hydrogen bond O1-H···N18 1.75 Å | 1.54 |
| 4 | H19-O1-N2-C3 0°; N2-C3-C4-C5 180°; C6-C7-C8-C9 -99°; C7-C8-C9-C10 66°; C8-C9-C10-C11 -178°; hydrogen bond O1-H···N18 1.75 Å | 4.26 |
| 5 | H19-O1-N2-C3 -180°; N2-C3-C4-C5 -2°; C6-C7-C8-C9 -63°; C7-C8-C9-C10 -59°; C8-C9-C10-C11 -59° | 5.00 |

O/N=C/c1ccc(CN[C@H]2Cc3ccccc3N2)cc1F

| conformer | shape | ΔE (kJ/mol) |
| --- | --- | --- |
| 1 | H22-O1-N2-C3 -180°; N2-C3-C4-C5 3°; C6-C7-C8-N9 -43°; C7-C8-N9-C10 -80°; C8-N9-C10-C11 -41° | 0.00 |
| 2 | H22-O1-N2-C3 179°; N2-C3-C4-C5 -2°; C6-C7-C8-N9 140°; C7-C8-N9-C10 -69°; C8-N9-C10-C11 -179° | 2.81 |
| 3 | H22-O1-N2-C3 180°; N2-C3-C4-C5 1°; C6-C7-C8-N9 -134°; C7-C8-N9-C10 87°; C8-N9-C10-C11 -67° | 3.33 |
| 4 | H22-O1-N2-C3 -180°; N2-C3-C4-C5 1°; C6-C7-C8-N9 140°; C7-C8-N9-C10 180°; C8-N9-C10-C11 74° | 4.50 |
| 5 | H22-O1-N2-C3 -179°; N2-C3-C4-C5 4°; C6-C7-C8-N9 -135°; C7-C8-N9-C10 70°; C8-N9-C10-C11 63° | 6.71 |

O/N=C/c1ccc(F)nc1

| conformer | shape | ΔE (kJ/mol) |
| --- | --- | --- |
| 1 | H11-O1-N2-C3 180°; N2-C3-C4-C5 0° | 0.00 |
| 2 | H11-O1-N2-C3 180°; N2-C3-C4-C5 180° | 3.83 |

O/N=C/c1ccc(NCc2ccncn2)cc1

| conformer | shape | ΔE (kJ/mol) |
| --- | --- | --- |
| 1 | H18-O1-N2-C3 -179°; N2-C3-C4-C5 -179°; C6-C7-N8-C9 19°; C7-N8-C9-C10 -84°; N8-C9-C10-C11 -10° | 0.00 |
| 2 | H18-O1-N2-C3 -180°; N2-C3-C4-C5 1°; C6-C7-N8-C9 -165°; C7-N8-C9-C10 166°; N8-C9-C10-C11 163° | 0.46 |
| 3 | H18-O1-N2-C3 -180°; N2-C3-C4-C5 2°; C6-C7-N8-C9 18°; C7-N8-C9-C10 -84°; N8-C9-C10-C11 -9° | 1.03 |
| 4 | H18-O1-N2-C3 -180°; N2-C3-C4-C5 180°; C6-C7-N8-C9 -165°; C7-N8-C9-C10 168°; N8-C9-C10-C11 159° | 1.25 |
| 5 | H18-O1-N2-C3 180°; N2-C3-C4-C5 179°; C6-C7-N8-C9 24°; C7-N8-C9-C10 62°; N8-C9-C10-C11 -130° | 4.15 |